Calculated vibrations of FC/C(=C/c1ccc(C(F)(F)F)cc1)C1CC1, C13H12F4 (isolated molecules, harmonic)

Harmonic vibrations (cm^-1): 4, 34, 44, 77, 92, 110, 130, 159, 184, 208, 240, 280, 329, 369, 403, 413, 421, 439, 515, 531, 579, 588, 606, 644, 681, 737, 766, 785, 804, 832, 850, 855, 875, 910, 930, 952, 979, 992, 1034, 1037, 1059, 1070, 1090, 1092, 1118, 1130, 1133, 1174, 1179, 1203, 1206, 1207, 1228, 1250, 1276, 1321, 1339, 1353, 1360, 1405, 1438, 1450, 1472, 1502, 1514, 1557, 1621, 1666, 1713, 3039, 3087, 3131, 3145, 3152, 3171, 3183, 3202, 3205, 3220, 3233, 3246
Zero-point energy: 139.5 kcal/mol
Entropy at 298.15 K (vibrations below 60 cm^-1 counted as 60): 526.3 J/(mol K)
Rotational constants (GHz): 1.062, 0.197, 0.179